# Conformers of NC[C@@H]1CCC[C@H](N)C1, computed (gas phase, atoms numbered as in the SMILES, hydrogens last, ±0.1 kcal/mol)

{"conformer": "1", "shape": "H10-N1-C2-C3 170°; N1-C2-C3-C4 -174°; C6-C7-N8-H22 60°; C2 on C3 equatorial; N8 on C7 equatorial", "delta_e_kcal_per_mol": 0.00}
{"conformer": "2", "shape": "H10-N1-C2-C3 -171°; N1-C2-C3-C4 -63°; C6-C7-N8-H22 60°; C2 on C3 equatorial; N8 on C7 equatorial", "delta_e_kcal_per_mol": 0.02}
{"conformer": "3", "shape": "H10-N1-C2-C3 63°; N1-C2-C3-C4 -62°; C6-C7-N8-H22 179°; C2 on C3 equatorial; N8 on C7 equatorial", "delta_e_kcal_per_mol": 0.06}
{"conformer": "4", "shape": "H10-N1-C2-C3 -55°; N1-C2-C3-C4 -62°; C6-C7-N8-H22 -179°; C2 on C3 equatorial; N8 on C7 equatorial", "delta_e_kcal_per_mol": 0.29}
{"conformer": "5", "shape": "H10-N1-C2-C3 56°; N1-C2-C3-C4 -175°; C6-C7-N8-H22 -180°; C2 on C3 equatorial; N8 on C7 equatorial", "delta_e_kcal_per_mol": 0.34}